Geometry of OB(O)[C@H](c1ccc2cnnnc2c1)n1ccnc1, C11H10BN5O2 (calculated, isolated molecules, Å, at the energy minimum)

29
OB(O)[C@H](c1ccc2cnnnc2c1)n1ccnc1 C11H10BN5O2
H 0.995 0.615 -1.318
N -1.027 4.384 2.551
H -2.637 -0.524 0.139
N 3.042 -2.328 -1.385
C -0.260 2.716 1.022
H 0.145 -1.584 -2.804
C -0.177 -1.476 0.023
H 0.059 4.867 0.902
C -0.384 4.051 1.462
H -0.800 -3.545 -1.463
H 2.736 -2.195 -3.501
O -2.743 -1.344 -0.347
H -1.303 -0.297 2.207
C -0.831 0.405 1.529
C -0.881 1.776 1.848
N -1.546 2.161 2.985
C 0.424 2.288 -0.134
C 1.006 -1.810 -2.200
H 0.916 3.014 -0.768
C 2.203 -2.151 -0.393
H 2.436 -2.235 0.655
H -0.061 -2.042 0.955
C 2.300 -2.113 -2.522
N -1.612 3.402 3.311
C -0.175 -0.008 0.390
B -1.581 -1.993 -0.581
C 0.462 0.951 -0.440
N 0.945 -1.848 -0.822
O -1.652 -3.136 -1.302

Rotational constants (GHz): 0.777, 0.224, 0.191